One bond to hydrogen stretched or pressed, calculated positions (Å) and forces (eV/Å, ±0.009). Atoms in the order of the SMILES, hydrogens last

molecule,bond,relaxed length (Å),length (Å),"force on H, away from its neighbour (eV/Å)",energy above the relaxed shape (eV)
COc1ccc([C@H](CO)CSC)cc1,C1–H17,1.084,1.193,-2.722,0.163
COC(=O)C/C(=N/O)c1ccncc1,C5–H18,1.090,1.002,3.734,0.149

COc1ccc([C@H](CO)CSC)cc1

atom x y z Fx Fy Fz
C1 4.049 -2.390 -1.626 1.515 -1.902 0.048
O2 3.022 -2.755 -0.724 0.130 -0.068 -0.048
C3 2.013 -1.864 -0.545 0.009 0.029 -0.038
C4 1.013 -2.247 0.348 -0.013 -0.043 0.040
C5 -0.055 -1.401 0.598 0.017 0.023 -0.039
C6 -0.161 -0.157 -0.031 -0.017 -0.007 0.023
C7 -1.333 0.756 0.250 0.013 0.035 0.001
C8 -2.172 0.968 -1.006 -0.016 -0.022 0.009
O9 -2.702 -0.247 -1.503 -0.014 0.035 0.005
C10 -0.847 2.088 0.830 -0.012 -0.018 0.005
S11 -2.143 3.190 1.440 -0.007 -0.010 -0.005
C12 -2.699 2.241 2.866 -0.033 0.017 0.010
C13 0.842 0.204 -0.925 0.027 -0.013 -0.018
C14 1.926 -0.633 -1.189 -0.021 0.035 0.006
H15 4.555 -1.481 -1.300 0.070 -0.061 0.020
H16 3.655 -2.244 -2.633 0.049 -0.079 -0.009
H17 4.823 -3.298 -1.630 -1.760 2.077 0.004
H18 1.092 -3.210 0.834 0.005 0.022 -0.011
H19 -0.826 -1.711 1.291 -0.009 -0.008 0.014
H20 -1.968 0.259 0.986 -0.004 -0.005 0.007
H21 -3.023 1.606 -0.782 0.008 -0.004 0.000
H22 -1.564 1.471 -1.768 -0.004 0.004 -0.008
H23 -1.966 -0.844 -1.655 0.024 -0.022 -0.010
H24 -0.323 2.663 0.065 0.014 0.011 -0.011
H25 -0.138 1.905 1.638 -0.001 -0.005 0.003
H26 -1.861 2.011 3.521 0.018 -0.003 0.007
H27 -3.203 1.324 2.571 0.005 -0.001 -0.004
H28 -3.405 2.868 3.405 0.011 -0.006 -0.013
H29 0.791 1.157 -1.438 0.004 -0.006 0.006
H30 2.683 -0.312 -1.888 -0.006 -0.008 0.006

COC(=O)C/C(=N/O)c1ccncc1

atom x y z Fx Fy Fz
C1 -0.316 1.346 -3.696 0.008 -0.017 -0.005
O2 -0.917 0.376 -2.827 0.008 -0.010 0.014
C3 -0.098 -0.094 -1.876 0.032 0.092 0.030
O4 1.043 0.261 -1.734 -0.022 -0.009 -0.012
C5 -0.794 -1.136 -1.033 0.152 2.984 1.855
C6 -0.049 -1.395 0.240 0.011 0.032 0.070
N7 0.438 -2.572 0.361 -0.004 0.036 -0.008
O8 1.103 -2.752 1.577 -0.008 -0.006 -0.013
C9 0.059 -0.303 1.236 -0.002 -0.002 0.007
C10 -1.082 0.369 1.666 0.019 -0.025 -0.021
C11 -0.947 1.406 2.580 -0.026 0.026 0.025
N12 0.223 1.816 3.069 0.020 -0.002 -0.003
C13 1.313 1.170 2.641 -0.016 -0.020 -0.020
C14 1.287 0.115 1.741 0.013 0.017 0.013
H15 0.018 2.206 -3.123 -0.001 0.002 0.002
H16 0.533 0.910 -4.215 -0.005 0.005 0.001
H17 -1.093 1.627 -4.397 -0.003 0.001 -0.002
H18 -0.850 -1.984 -1.564 -0.202 -3.165 -1.971
H19 -1.813 -0.802 -0.840 0.026 0.049 0.034
H20 1.378 -3.670 1.521 -0.005 0.001 -0.004
H21 -2.064 0.090 1.310 -0.003 0.006 0.003
H22 -1.823 1.935 2.935 0.005 -0.007 -0.005
H23 2.256 1.517 3.040 0.012 0.009 0.009
H24 2.202 -0.365 1.429 -0.012 0.002 0.002